Reaction thermochemistry (computed, isolated molecules, 298.15 K, machine-learned potential, ±2 kJ/mol)

reaction: reaction enthalpy (kJ/mol) | ΔG (kJ/mol)
COC1CC(=O)N1 + chlorine, ClCl ⇌ O=C1CC(OCCl)N1 + hydrogen chloride, Cl: -132.6 | -130.1
COCC1NC(=O)C1N + methane, C ⇌ CC1NC(=O)C1N + dimethyl ether, COC: 23.4 | 14.4